Computed positions (Å) and forces (meV/Å, ±9), one bond to hydrogen stretched or pressed. Atoms in the order of the SMILES, hydrogens last

molecule,bond,relaxed length (Å),length (Å),"force on H, away from its neighbour (meV/Å)",energy above the relaxed shape (meV)
C=C/C=C/N[C@H]([SiH3])C=C,C2–H12,1.085,1.410,-4592,1011
Nc1cccc(OP(=O)(O)O)c1,C3–H15,1.082,1.407,-4738,1038

C=C/C=C/N[C@H]([SiH3])C=C

{"atoms": ["C", "C", "C", "C", "N", "C", "Si", "C", "C", "H", "H", "H", "H", "H", "H", "H", "H", "H", "H", "H", "H", "H"],
 "positions": [[-0.684, 3.862, 0.872], [0.27, 2.921, 0.859], [0.04, 1.515, 0.601], [1.05, 0.626, 0.599], [0.953, -0.745, 0.452], [-0.293, -1.386, 0.091], [-0.121, -3.227, 0.49], [-0.751, -1.183, -1.329], [-0.022, -0.633, -2.298], [-0.448, 4.897, 1.07], [-1.72, 3.611, 0.688], [1.605, 3.3, 1.109], [-0.976, 1.198, 0.399], [2.063, 0.97, 0.775], [1.789, -1.197, 0.128], [-1.069, -1.005, 0.765], [-1.255, -3.979, -0.082], [1.142, -3.695, -0.12], [-0.07, -3.43, 1.949], [-1.749, -1.546, -1.55], [0.968, -0.244, -2.105], [-0.411, -0.541, -3.301]],
 "forces": [[442.0, 157.0, 95.0], [3529.0, 1097.0, 677.0], [433.0, 25.0, 65.0], [20.0, -66.0, 7.0], [-58.0, 53.0, -6.0], [-10.0, -2.0, -4.0], [-13.0, -21.0, -7.0], [42.0, 18.0, -12.0], [-43.0, -21.0, 4.0], [-29.0, -8.0, -14.0], [15.0, -82.0, -9.0], [-4342.0, -1254.0, -816.0], [-4.0, 77.0, 7.0], [-33.0, 25.0, -2.0], [29.0, -17.0, -5.0], [3.0, 6.0, 7.0], [8.0, 7.0, 3.0], [-4.0, 2.0, 0.0], [5.0, 2.0, -1.0], [-9.0, -5.0, -3.0], [11.0, 7.0, -3.0], [9.0, -2.0, 14.0]]}

Nc1cccc(OP(=O)(O)O)c1

{"atoms": ["N", "C", "C", "C", "C", "C", "O", "P", "O", "O", "O", "C", "H", "H", "H", "H", "H", "H", "H", "H"],
 "positions": [[2.922, -1.011, -0.282], [1.693, -0.54, -0.74], [1.295, -0.756, -2.06], [0.045, -0.332, -2.49], [-0.835, 0.304, -1.623], [-0.422, 0.505, -0.316], [-1.306, 1.183, 0.524], [-1.647, 0.657, 1.969], [-0.568, 0.585, 2.945], [-2.821, 1.635, 2.351], [-2.364, -0.713, 1.664], [0.822, 0.105, 0.142], [3.277, -0.532, 0.528], [3.624, -1.104, -0.996], [2.167, -1.408, -2.951], [-0.249, -0.504, -3.516], [-1.812, 0.636, -1.935], [-2.555, 2.22, 3.065], [-2.167, -1.366, 2.342], [1.1, 0.284, 1.172]],
 "forces": [[-34.0, 22.0, 10.0], [416.0, -218.0, -138.0], [2408.0, -1841.0, -2597.0], [188.0, -176.0, -316.0], [77.0, -11.0, 104.0], [-7.0, 3.0, 4.0], [16.0, 3.0, -20.0], [-6.0, 23.0, 42.0], [0.0, 0.0, -14.0], [17.0, 4.0, 11.0], [-3.0, -34.0, 16.0], [-108.0, 16.0, -70.0], [0.0, 10.0, 29.0], [-32.0, -7.0, -27.0], [-2911.0, 2198.0, 3024.0], [-16.0, 12.0, 13.0], [-11.0, -3.0, -29.0], [-8.0, -15.0, -16.0], [-7.0, 19.0, -21.0], [22.0, -7.0, -5.0]]}